**Tautomers, computed (isolated molecules, 298.15 K, ±0.3 to 0.7 kcal/mol)**

tautomer A: tautomer B; ΔH (A to B) (kcal/mol); ΔG (A to B) (kcal/mol)
C=C(O)C1CC(CO)CO1: CC(=O)C1CC(CO)CO1; -11.2; -10.8
CC(O)=C1CC(CO)CO1: CC(=O)C1CC(CO)CO1; -6.6; -6.0
C=C(O)C(C)(C)CS(C)(=O)=O: CC(=O)C(C)(C)CS(C)(=O)=O; -12.6; -13.7
COC(O)=C1C=CCCC1C(C)(C)C: COC(=O)C1C=CCCC1C(C)(C)C; -22.9; -23.2
C=C(O)ON1CCN(N)CC1: CC(=O)ON1CCN(N)CC1; -22.7; -23.5
OC(=NCC1CC1)OCS: O=C(NCC1CC1)OCS; -19.3; -19.6
C=C(O)Oc1cc(C(F)(F)F)ccn1: CC(=O)Oc1cc(C(F)(F)F)ccn1; -20.9; -22.0
CC1CCC(O)=C(C2CC2)C1: CC1CCC(=O)C(C2CC2)C1; -7.3; -7.6
CC1CC=C(O)C(C2CC2)C1: CC1CCC(=O)C(C2CC2)C1; -9.7; -10.0
CC(O)=C1CS1: CC(=O)C1CS1; -18.1; -17.9
C=C(O)C1CS1: CC(=O)C1CS1; -13.0; -13.4
O=CC=C(O)B(O)O: O=CCC(=O)B(O)O; 7.4; 6.1
O=C(C=CO)B(O)O: O=CCC(=O)B(O)O; 5.4; 4.0
NC(=C(O)OCCc1ccccc1)C1CC1: NC(C(=O)OCCc1ccccc1)C1CC1; -23.8; -24.1
NC(=C1CC1)C(O)OCCc1ccccc1: NC(C(=O)OCCc1ccccc1)C1CC1; -30.9; -30.6
N=C(C1CC1)C(O)OCCc1ccccc1: NC(C(=O)OCCc1ccccc1)C1CC1; -18.5; -18.1
CCC(=N)C(O)NCCl: CCC(N)C(=O)NCCl; -20.9; -20.7
CCC(N)=C(O)NCCl: CCC(N)C(=O)NCCl; -23.6; -23.2
CCC(N)C(O)=NCCl: CCC(N)C(=O)NCCl; -14.1; -14.0
CC=C(N)C(O)NCCl: CCC(N)C(=O)NCCl; -23.0; -22.6